Heats of reaction, calculated (gas phase, 298.15 K, from a machine-learned potential, ±0.04 eV):

reaction	heat of reaction (eV)	ΔG (eV)	log10 K
O=C1CC(c2ccc(C(F)(F)F)cc2)C(=O)O1 + nitric acid, O[N+](=O)[O-] → O=C1CC(c2ccc(C(F)(F)F)cc2[N+](=O)[O-])C(=O)O1 + water, O	-1.145	-1.034	17.5
O=C1CC(c2ccc(C(F)(F)F)cc2)C(=O)O1 + chlorine, ClCl → O=C1CC(c2ccc(C(F)(F)F)cc2Cl)C(=O)O1 + hydrogen chloride, Cl	-1.261	-1.205	20.4
O=C1CC(c2ccc(C(F)(F)F)cc2)C(=O)O1 + chlorine, ClCl → O=C1OC(=O)C(c2ccc(C(F)(F)F)cc2)C1Cl + hydrogen chloride, Cl	-1.040	-0.999	16.9
O=C1CC(c2ccc(C(F)(F)F)cc2)C(=O)O1 + nitric acid, O[N+](=O)[O-] → O=C1CC(c2ccc(C(F)(F)F)c([N+](=O)[O-])c2)C(=O)O1 + water, O	-0.903	-0.822	13.9
O=C1CC(c2ccc(C(F)(F)F)cc2)C(=O)O1 + methane, C → Cc1ccc(C2CC(=O)OC2=O)cc1 + fluoroform, FC(F)F	0.185	0.079	-1.3
O=C1CC(c2ccc(C(F)(F)F)cc2)C(=O)O1 + chlorine, ClCl → O=C1CC(c2ccc(C(F)(F)F)c(Cl)c2)C(=O)O1 + hydrogen chloride, Cl	-1.112	-1.074	18.2
O=C1CC(c2ccc(C(F)(F)F)cc2)C(=O)O1 + chlorine, ClCl → O=C1CC(Cl)(c2ccc(C(F)(F)F)cc2)C(=O)O1 + hydrogen chloride, Cl	-1.063	-1.015	17.2
O=C1CC(c2ccc(Cl)cc2)C(=O)O1 + chlorine, ClCl → O=C1CC(c2ccc(Cl)c(Cl)c2)C(=O)O1 + hydrogen chloride, Cl	-1.164	-1.139	19.3
O=C1CC(c2ccc(Cl)cc2)C(=O)O1 + nitric acid, O[N+](=O)[O-] → O=C1CC(c2ccc(Cl)c([N+](=O)[O-])c2)C(=O)O1 + water, O	-0.964	-0.903	15.3
O=C1CC(c2ccc(Cl)cc2)C(=O)O1 + chlorine, ClCl → O=C1CC(c2ccc(Cl)cc2Cl)C(=O)O1 + hydrogen chloride, Cl	-1.274	-1.227	20.7
O=C1CC(c2ccc(Cl)cc2)C(=O)O1 + nitric acid, O[N+](=O)[O-] → O=C1CC(c2ccc(Cl)cc2[N+](=O)[O-])C(=O)O1 + water, O	-1.169	-1.068	18.1
O=C1CC(c2ccc(Cl)cc2)C(=O)O1 + chlorine, ClCl → O=C1OC(=O)C(c2ccc(Cl)cc2)C1Cl + hydrogen chloride, Cl	-1.047	-1.018	17.2
O=C1CC(c2ccc(Cl)cc2)C(=O)O1 + chlorine, ClCl → O=C1CC(Cl)(c2ccc(Cl)cc2)C(=O)O1 + hydrogen chloride, Cl	-1.086	-1.048	17.7
O=C1CC(c2ccc(F)cc2)C(=O)O1 + chlorine, ClCl → O=C1CC(c2ccc(F)c(Cl)c2)C(=O)O1 + hydrogen chloride, Cl	-1.137	-1.114	18.8
O=C1CC(c2ccc(F)cc2)C(=O)O1 + nitric acid, O[N+](=O)[O-] → O=C1CC(c2ccc(F)c([N+](=O)[O-])c2)C(=O)O1 + water, O	-0.954	-0.886	15.0
O=C1CC(c2ccc(F)cc2)C(=O)O1 + chlorine, ClCl → O=C1CC(Cl)(c2ccc(F)cc2)C(=O)O1 + hydrogen chloride, Cl	-1.092	-1.054	17.8
O=C1CC(c2ccc(F)cc2)C(=O)O1 + nitric acid, O[N+](=O)[O-] → O=C1CC(c2ccc(F)cc2[N+](=O)[O-])C(=O)O1 + water, O	-1.169	-1.071	18.1
O=C1CC(c2ccc(F)cc2)C(=O)O1 + chlorine, ClCl → O=C1OC(=O)C(c2ccc(F)cc2)C1Cl + hydrogen chloride, Cl	-1.050	-1.024	17.3
O=C1CC(c2ccc(F)cc2)C(=O)O1 + chlorine, ClCl → O=C1CC(c2ccc(F)cc2Cl)C(=O)O1 + hydrogen chloride, Cl	-1.256	-1.226	20.7
O=C1CC(c2ccccc2)C(=O)O1 + chlorine, ClCl → O=C1CC(Cl)(c2ccccc2)C(=O)O1 + hydrogen chloride, Cl	-1.083	-1.046	17.7
O=C1CC(c2ccccc2)C(=O)O1 + chlorine, ClCl → O=C1CC(c2ccc(Cl)cc2)C(=O)O1 + hydrogen chloride, Cl	-1.248	-1.225	20.7
O=C1CC(c2ccccc2)C(=O)O1 + nitric acid, O[N+](=O)[O-] → O=C1CC(c2ccc([N+](=O)[O-])cc2)C(=O)O1 + water, O	-1.265	-1.210	20.4
O=C1CC(c2ccccc2)C(=O)O1 + chlorine, ClCl → O=C1CC(c2ccccc2Cl)C(=O)O1 + hydrogen chloride, Cl	-1.302	-1.261	21.3
O=C1CC(c2ccccc2)C(=O)O1 + nitric acid, O[N+](=O)[O-] → O=C1CC(c2cccc([N+](=O)[O-])c2)C(=O)O1 + water, O	-1.268	-1.205	20.4
O=C1CC(c2ccccc2)C(=O)O1 + chlorine, ClCl → O=C1OC(=O)C(c2ccccc2)C1Cl + hydrogen chloride, Cl	-1.049	-1.023	17.3